## Calculated enthalpies of isomers (gas phase, 298.15 K, ±0.3 kcal/mol)

### C11H18N4O4S

isomer,relative enthalpy (kcal/mol)
N#C[C@H]1C[C@H](NO)N[C@H](C(=O)O)[C@@H]2[C@H](C1)NCS[C@H]2O,5.6
N#C[C@H]1C[C@@H](NO)N[C@H](C(=O)O)[C@H]2[C@@H](O)SCN[C@H]2C1,2.2
N#C[C@H]1C[C@H](NO)N[C@H](C(=O)O)[C@@H]2[C@@H](C1)NCS[C@@H]2O,1.9
N#C[C@H]1C[C@H](NO)N[C@H](C(=O)O)[C@@H]2[C@@H](O)SCN[C@H]2C1,0.0

### C5H8O3

isomer,relative enthalpy (kcal/mol)
C/C(=C\O)CC(=O)O,2.1
C/C(=C/O)CC(=O)O,0.0

### C10H9N5O4S

isomer,relative enthalpy (kcal/mol)
Nc1c(/C=N\O/C=N/O)csc1C(=O)Oc1cc[nH]n1,5.7
Nc1c(/C=N\O/C=N\O)csc1C(=O)Oc1cc[nH]n1,2.7
Nc1c(/C=N/O/C=N/O)csc1C(=O)Oc1cc[nH]n1,2.0
Nc1c(/C=N/O/C=N\O)csc1C(=O)Oc1cc[nH]n1,0.0